Calculated conformers (gas phase, atoms numbered as in the SMILES, hydrogens last, machine-learned potential, ±0.004 eV):

C1CC1[C@@H]1N[C@@H]1C1CC1

conformer	shape	ΔE (eV)
1	C2-C3-C4-N5 9°; N5-C6-C7-C8 107°	0.000
2	C2-C3-C4-N5 -110°; N5-C6-C7-C8 111°	0.052
3	C2-C3-C4-N5 -100°; N5-C6-C7-C8 169°	0.080
4	C2-C3-C4-N5 -173°; N5-C6-C7-C8 170°	0.081
5	C2-C3-C4-N5 0°; N5-C6-C7-C8 167°	0.091

COC(=O)[C@]12[C@H](CCCS[C@H]1Nc1ccccc1)C[C@H]2[Si](C)(C)C

conformer	shape	ΔE (eV)
1	C1-O2-C3-O4 -2°; O2-C3-C5-C6 -14°; S10-C11-N12-C13 -65°; C11-N12-C13-C14 -18°; C19-C20-Si21-C22 52°	0.000
2	C1-O2-C3-O4 1°; O2-C3-C5-C6 -144°; S10-C11-N12-C13 -92°; C11-N12-C13-C14 -156°; C19-C20-Si21-C22 -56°	0.026
3	C1-O2-C3-O4 -3°; O2-C3-C5-C6 -15°; S10-C11-N12-C13 -93°; C11-N12-C13-C14 -160°; C19-C20-Si21-C22 -67°	0.048
4	C1-O2-C3-O4 5°; O2-C3-C5-C6 170°; S10-C11-N12-C13 -91°; C11-N12-C13-C14 -159°; C19-C20-Si21-C22 176°	0.057
5	C1-O2-C3-O4 5°; O2-C3-C5-C6 169°; S10-C11-N12-C13 -94°; C11-N12-C13-C14 24°; C19-C20-Si21-C22 52°	0.057

COC(=O)[C@]12[C@H](CCCS[C@@H]1Nc1ccccc1)C[C@H]2[Si](C)(C)C

conformer	shape	ΔE (eV)
1	C1-O2-C3-O4 2°; O2-C3-C5-C6 -174°; S10-C11-N12-C13 71°; C11-N12-C13-C14 -172°; C19-C20-Si21-C22 60°	0.000
2	C1-O2-C3-O4 -3°; O2-C3-C5-C6 9°; S10-C11-N12-C13 67°; C11-N12-C13-C14 15°; C19-C20-Si21-C22 -61°; hydrogen bond N12-H···O4 2.05 Å	0.014
3	C1-O2-C3-O4 5°; O2-C3-C5-C6 -170°; S10-C11-N12-C13 59°; C11-N12-C13-C14 23°; C19-C20-Si21-C22 -72°	0.087

COC(=O)[C@]12[C@@H](CCCS[C@H]1Nc1ccccc1)C[C@@H]2[Si](C)(C)C

conformer	shape	ΔE (eV)
1	C1-O2-C3-O4 4°; O2-C3-C5-C6 180°; S10-C11-N12-C13 -66°; C11-N12-C13-C14 -25°; C19-C20-Si21-C22 -42°	0.000
2	C1-O2-C3-O4 -1°; O2-C3-C5-C6 -9°; S10-C11-N12-C13 -65°; C11-N12-C13-C14 159°; C19-C20-Si21-C22 -171°	0.064

CP(C)[C@H]1CCS[C@H](S)S1

conformer	shape	ΔE (eV)
1	C1-P2-C4-C5 -179°; S7-C8-S9-H23 41°; P2 on C4 equatorial; S9 on C8 axial	0.000
2	C1-P2-C4-C5 161°; S7-C8-S9-H23 -62°; P2 on C4 axial; S9 on C8 equatorial	0.008
3	C1-P2-C4-C5 68°; S7-C8-S9-H23 41°; P2 on C4 equatorial; S9 on C8 axial	0.034
4	C1-P2-C4-C5 -41°; S7-C8-S9-H23 -170°; P2 on C4 equatorial; S9 on C8 axial	0.060
5	C1-P2-C4-C5 160°; S7-C8-S9-H23 174°; P2 on C4 axial; S9 on C8 equatorial	0.090

CP(C)[C@H]1CCS[C@@H](S)S1

conformer	shape	ΔE (eV)
1	C1-P2-C4-C5 -74°; S7-C8-S9-H23 62°; P2 on C4 equatorial; S9 on C8 equatorial	0.000
2	C1-P2-C4-C5 68°; S7-C8-S9-H23 63°; P2 on C4 equatorial; S9 on C8 equatorial	0.034
3	C1-P2-C4-C5 -40°; S7-C8-S9-H23 63°; P2 on C4 equatorial; S9 on C8 equatorial	0.067
4	C1-P2-C4-C5 -179°; S7-C8-S9-H23 -179°; P2 on C4 equatorial; S9 on C8 equatorial	0.074
5	C1-P2-C4-C5 -178°; S7-C8-S9-H23 -55°; P2 on C4 equatorial; S9 on C8 equatorial	0.076